Computed bond strengths of ClCc1cnc[nH]1 (gas phase, 298.15 K, ±0.4 kcal/mol)

bond	radicals formed	bond dissociation enthalpy (kcal/mol)
C-Cl	chlorine atom, [Cl] + [CH2]c1cnc[nH]1	70.1
C-H	Cl[CH]c1cnc[nH]1 + hydrogen atom, [H]	85.4
N-H	ClCC1=CN=C[N]1 + hydrogen atom, [H]	95.0
C-C	[CH2]Cl + [c]1cnc[nH]1	109.1
C-H	ClCc1cn[c][nH]1 + hydrogen atom, [H]	116.8
C-H	ClCc1[c]nc[nH]1 + hydrogen atom, [H]	117.6